Computed molecules in contact (isolated molecules, best geometry found, against the relaxed molecules far apart, ±0.4 kJ/mol)

pair                         binding energy (kJ/mol)
SCS with C#N                 13
C1COCO1 with C#C             16
O with CS                    18
CC#CC(Cl)Cl with COC=O       21
C=NCO with CC#N              23
CC/C=C/CCl with CC(N)=O      28
NC#[N+][O-] with c1ccncc1    39
CSCN=C=S with O=c1cccc[nH]1  41